Reaction enthalpies from bond strengths, computed (gas phase, 298.15 K, bond dissociation enthalpies in kcal/mol, ±0.6 kcal/mol)

N#CCCC(C=O)Cc1ccccc1 + Cl (hydrogen chloride) -> N#CCCC(Cl)C=O + Cc1ccccc1 (toluene); broken C-C in N#CCCC(C=O)Cc1ccccc1 69.1, Cl-H in Cl (hydrogen chloride) 103.0; formed C-Cl in N#CCCC(Cl)C=O 74.1, C-H in Cc1ccccc1 (toluene) 89.5; ΔH 172.1 - 163.6 = 8.5 kcal/mol